Relaxed molecules, calculated positions (Å). Atoms in no particular order

atom x y z
C1 -0.181 1.324 -0.010
C2 -1.358 -0.699 0.665
C3 0.808 0.160 0.131
F4 2.204 -1.438 -2.644
H5 -2.041 -1.167 1.369
H6 -1.549 -1.109 -0.327
H7 0.504 -1.865 0.875
O8 0.990 -0.403 -1.194
C9 -1.500 0.829 0.632
H10 0.277 -0.582 2.068
H11 1.778 0.477 0.506
H12 -1.565 1.195 1.657
H13 -0.319 1.550 -1.065
F14 3.146 0.084 -1.445
C15 -2.690 1.295 -0.073
C16 0.115 -0.863 1.024
H17 0.184 2.223 0.481
N18 -3.629 1.659 -0.643
F19 2.614 -1.793 -0.557
C20 2.213 -0.877 -1.450

Bonds of each atom but hydrogen, with their lengths:
C1: C3 1.534, C9 1.548, H13 1.088, H17 1.087
C2: H5 1.087, H6 1.090, C9 1.535, C16 1.525
C3: C1 1.534, O8 1.451, H11 1.087, C16 1.525
F4: C20 1.319
O8: C3 1.451, C20 1.336
C9: C1 1.548, C2 1.535, H12 1.090, C15 1.460
F14: C20 1.339
C15: C9 1.460, N18 1.157
C16: C2 1.525, C3 1.525, H7 1.085, H10 1.093
N18: C15 1.157
F19: C20 1.341
C20: F4 1.319, O8 1.336, F14 1.339, F19 1.341

Triple bond: C15#N18

SMILES: N#C[C@H]1CC[C@@H](OC(F)(F)F)C1

Atoms in the order of the SMILES: N18, C15, C9, C2, C16, C3, O8, C20, F19, F4, F14, C1

---

atom x y z
C1 0.349 0.135 0.127
H2 0.545 -0.411 2.183
H3 2.027 0.555 -0.566
C4 0.661 0.473 1.559
N5 1.121 0.213 -0.870
H6 -0.732 -1.453 -1.662
H7 -0.007 1.255 1.912
H8 -1.272 0.207 -1.944
F9 1.961 0.919 1.661
C10 -1.349 -0.646 -1.275
O11 -0.922 -0.284 0.040
H12 -2.380 -0.963 -1.168

Bonds of each atom but hydrogen, with their lengths:
C1: C4 1.504, N5 1.263, O11 1.341
C4: C1 1.504, H2 1.088, H7 1.087, F9 1.378
N5: C1 1.263, H3 1.015
F9: C4 1.378
C10: H6 1.087, H8 1.087, O11 1.429, H12 1.084
O11: C1 1.341, C10 1.429

Double bond: C1=N5

SMILES: COC(=N)CF

Atoms in the order of the SMILES: C10, O11, C1, N5, C4, F9

---

atom x y z
H1 -4.472 -2.061 2.448
O2 3.297 1.438 -0.770
O3 -0.151 -1.868 -0.013
H4 5.087 -0.575 -0.834
C5 -0.278 -0.673 -0.085
O6 -3.167 -1.009 1.332
H7 -2.255 -0.334 -0.774
O8 -1.880 0.545 2.319
H9 0.703 2.329 -1.173
C10 -2.220 -0.066 1.338
C11 0.839 0.313 -0.361
H12 -2.964 -1.628 3.302
H13 -1.964 2.067 -0.925
H14 -0.058 1.072 -2.161
C15 -3.737 -1.285 2.619
C16 4.294 -0.582 -1.578
H17 4.000 -1.608 -1.786
C18 3.157 0.266 -1.069
C19 -1.194 1.546 -0.362
H20 4.685 -0.128 -2.486
C21 0.123 1.412 -1.138
H22 1.142 0.737 0.607
H23 1.892 -1.358 -1.030
H24 -1.024 2.088 0.567
H25 -4.202 -0.390 3.023
N26 1.946 -0.352 -0.984
C27 -1.599 0.106 -0.025

Bonds of each atom but hydrogen, with their lengths:
O2: C18 1.218
O3: C5 1.204
C5: O3 1.204, C11 1.515, C27 1.535
O6: C10 1.336, C15 1.434
O8: C10 1.205
C10: O6 1.336, O8 1.205, C27 1.508
C11: C5 1.515, C21 1.525, H22 1.099, N26 1.434
C15: H1 1.082, O6 1.434, H12 1.087, H25 1.086
C16: H4 1.087, H17 1.087, C18 1.507, H20 1.088
C18: O2 1.218, C16 1.507, N26 1.362
C19: H13 1.087, C21 1.534, H24 1.089, C27 1.533
C21: H9 1.086, C11 1.525, H14 1.093, C19 1.534
N26: C11 1.434, C18 1.362, H23 1.008
C27: C5 1.535, H7 1.089, C10 1.508, C19 1.533

Double bonds: O2=C18, O3=C5, O8=C10

SMILES: COC(=O)[C@H]1CC[C@H](NC(C)=O)C1=O

Atoms in the order of the SMILES: C15, O6, C10, O8, C27, C19, C21, C11, N26, C18, C16, O2, C5, O3